Computed bond strengths (gas phase, 298.15 K, ±2 kJ/mol)

FC(F)(F)CC=CS:

bond	radicals formed	bond dissociation enthalpy (kJ/mol)
C-F	[F] + F[C](F)CC=CS	534.8
C-H	FC(F)(F)C[C]=CS + [H]	459.3
C-H	FC(F)(F)CC=[C]S + [H]	438.8
C-C	[CH2]C(F)(F)F + [CH]=CS	433.3
C-S	[CH]=CCC(F)(F)F + [SH]	363.5
C-H	FC(F)(F)[CH]C=CS + [H]	356.6
C-C	F[C](F)F + [CH2]C=CS	348.9
S-H	FC(F)(F)CC=C[S] + [H]	337.2

OCCCCCc1ccncc1:

bond	radicals formed	bond dissociation enthalpy (kJ/mol)
C-H	OCCCCCc1[c]cncc1 + [H]	473.6
C-H	OCCCCCc1c[c]ncc1 + [H]	448.2
O-H	[O]CCCCCc1ccncc1 + [H]	437.7
C-C	[CH2]CCCCO + [c]1ccncc1	431.3
C-H	OC[CH]CCCc1ccncc1 + [H]	417.6
C-H	OCCC[CH]Cc1ccncc1 + [H]	415.8
C-H	OCC[CH]CCc1ccncc1 + [H]	407.2
C-H	O[CH]CCCCc1ccncc1 + [H]	398.0
C-O	[OH] + [CH2]CCCCc1ccncc1	394.3
C-C	[CH2]CCO + [CH2]Cc1ccncc1	376.2
C-C	[CH2]CO + [CH2]CCc1ccncc1	374.4
C-H	OCCCC[CH]c1ccncc1 + [H]	373.3
C-C	[CH2]O + [CH2]CCCc1ccncc1	360.7
C-C	[CH2]CCCO + [CH2]c1ccncc1	329.0

COC(C)(C)CN:

bond	radicals formed	bond dissociation enthalpy (kJ/mol)
C-H	[CH2]C(C)(CN)OC + [H]	425.4
N-H	COC(C)(C)C[NH] + [H]	416.0
C-H	[CH2]OC(C)(C)CN + [H]	399.1
C-H	COC(C)(C)[CH]N + [H]	379.8
C-N	[CH2]C(C)(C)OC + [NH2]	362.4
C-O	C[O] + C[C](C)CN	360.2
C-C	CO[C](C)CN + [CH3]	359.7
C-O	[CH3] + CC(C)([O])CN	343.1
C-C	CO[C](C)C + [CH2]N	328.2

N#Cc1ccc(C=O)o1:

bond	radicals formed	bond dissociation enthalpy (kJ/mol)
C-C	[C]#N + O=Cc1cc[c]o1	571.6
C-H	N#Cc1c[c]c(C=O)o1 + [H]	509.8
C-H	N#Cc1[c]cc(C=O)o1 + [H]	507.4
C-C	N#Cc1cc[c]o1 + [CH]=O	439.9
C-H	N#Cc1ccc([C]=O)o1 + [H]	385.7

CCCNS(=O)(=O)CCN:

bond	radicals formed	bond dissociation enthalpy (kJ/mol)
C-H	CCCNS(=O)(=O)[CH]CN + [H]	424.7
C-H	[CH2]CCNS(=O)(=O)CCN + [H]	424.3
N-H	CCCNS(=O)(=O)CC[NH] + [H]	418.6
N-H	CCC[N]S(=O)(=O)CCN + [H]	418.4
C-H	C[CH]CNS(=O)(=O)CCN + [H]	413.8
C-H	CC[CH]NS(=O)(=O)CCN + [H]	395.4
C-H	CCCNS(=O)(=O)C[CH]N + [H]	377.2
C-C	[CH3] + [CH2]CNS(=O)(=O)CCN	375.7
C-N	[CH2]CC + [NH]S(=O)(=O)CCN	369.9
C-N	[CH2]CS(=O)(=O)NCCC + [NH2]	357.1
C-C	[CH2]S(=O)(=O)NCCC + [CH2]N	356.4
C-C	[CH2]C + [CH2]NS(=O)(=O)CCN	345.5
C-S	CCCN[S](=O)=O + [CH2]CN	313.4
N-S	CCC[NH] + NCC[S](=O)=O	309.6

Cc1ccc2nn[nH]c2c1:

bond	radicals formed	bond dissociation enthalpy (kJ/mol)
C-H	Cc1c[c]c2nn[nH]c2c1 + [H]	480.1
C-H	Cc1[c]c2[nH]nnc2cc1 + [H]	476.7
C-H	Cc1[c]cc2nn[nH]c2c1 + [H]	473.6
C-C	[CH3] + [c]1ccc2nn[nH]c2c1	434.5
N-H	Cc1ccc2c(c1)[N]N=N2 + [H]	429.9
C-H	[CH2]c1ccc2nn[nH]c2c1 + [H]	374.3